Electron affinities of radicals, calculated (isolated molecules, 298.15 K, machine-learned potential, ±0.5 kcal/mol)

radical	anion	electron affinity (kcal/mol)
CS(=O)(=O)C1CCN([NH])CC1	CS(=O)(=O)C1CCN([NH-])CC1	13.7
CS(=O)(=O)[C]1CCN(N)CC1	CS(=O)(=O)[C-]1CCN(N)CC1	45.1
[CH2]S(=O)(=O)C1CCN(N)CC1	[CH2-]S(=O)(=O)C1CCN(N)CC1	54.3
[C]#CC1CCC(c2ccc(OC)cc2)C1	[C-]#CC1CCC(c2ccc(OC)cc2)C1	72.3